## Bonds broken and formed (computed, isolated molecules, 298.15 K, bond dissociation enthalpies in kJ/mol, from a machine-learned potential, ±2 kJ/mol)

CC(=O)C1CCN1 + Cl -> CCl + O=CC1CCN1; broken C-C in CC(=O)C1CCN1 355.3, Cl-H in Cl 431.1; formed C-Cl in CCl 349.7, C-H in O=CC1CCN1 373.7; ΔH 786.4 - 723.4 = 63.0 kJ/mol

OCN=CCC(F)(F)F + [H][H] -> N=CCC(F)(F)F + CO; broken N-C in OCN=CCC(F)(F)F 320.7, H-H in [H][H] 435.4; formed N-H in N=CCC(F)(F)F 375.3, C-H in CO 401.6; ΔH 756.1 - 776.9 = -20.8 kJ/mol

OCc1c[nH]nn1 + CCl -> Cc1[nH]nnc1CO + Cl; broken C-H in OCc1c[nH]nn1 508.7, C-Cl in CCl 349.7; formed C-C in Cc1[nH]nnc1CO 476.0, H-Cl in Cl 431.1; ΔH 858.4 - 907.1 = -48.7 kJ/mol

C#CCC(N)COC + [H][H] -> COCC(C)N + C#C; broken C-C in C#CCC(N)COC 527.3, H-H in [H][H] 435.4; formed C-H in COCC(C)N 427.2, C-H in C#C 557.2; ΔH 962.7 - 984.4 = -21.7 kJ/mol